Enthalpies of isomers of C10H13NO3, calculated (isolated molecules, 298.15 K, ±0.6 kcal/mol)

| isomer | enthalpy above the lowest of these (kcal/mol) |
| --- | --- |
| C[C@@H](CCc1ccccc1)O[N+](=O)[O-] | 105.6 |
| CO/C(Cc1ccco1)=N/C[C@@H]1CO1 | 81.9 |
| CC(=O)CCOC(=N)Cc1ccco1 | 44.1 |
| COc1cccc(OCNC(C)=O)c1 | 28.7 |
| CC(=O)CCC(=O)NCc1ccco1 | 26.1 |
| CN(C)COC(=O)c1cccc(O)c1 | 24.5 |
| COCNC(=O)OCc1ccccc1 | 21.8 |
| COc1cc(O)nc2c1[C@@H](O)CCC2 | 18.2 |
| COCN(C(=O)O)c1ccc(C)cc1 | 16.2 |
| N[C@@H](Cc1ccccc1)C(=O)OCO | 15.6 |
| O=C(NCCc1ccccc1)OCO | 6.6 |
| Cc1ccc([C@@](N)(O)CC(=O)O)cc1 | 0.0 |